**Computed electron affinities of radicals (gas phase, 298.15 K, ±2 kJ/mol)**

radical: anion; electron affinity (kJ/mol)
- CC(=N)OCB([O])O: CC(=N)OCB([O-])O; 316
- CC(=N)O[CH]C=O: CC(=N)O[CH-]C=O; 192
- CC(=N)OC[CH]C(C)=O: CC(=N)OC[CH-]C(C)=O; 215
- [CH2]C(=O)CCOC(C)=N: [CH2-]C(=O)CCOC(C)=N; 202